Bond dissociation enthalpy by substituent, calculated (gas phase, 298.15 K, ±0.5 kcal/mol)

| substituent | molecule | product | bond dissociation enthalpy (kcal/mol) |
| --- | --- | --- | --- |
| 4-methoxyphenyl | COc1ccc(CN(C=O)Cc2cccs2)cc1 | COc1ccc([CH]N(C=O)Cc2cccs2)cc1 + [H] | 86.3 |
| 4-pyridyl | O=CN(Cc1ccncc1)Cc1cccs1 | O=CN([CH]c1ccncc1)Cc1cccs1 + [H] | 86.6 |
| 4-fluorophenyl | O=CN(Cc1ccc(F)cc1)Cc1cccs1 | O=CN([CH]c1ccc(F)cc1)Cc1cccs1 + [H] | 86.9 |
| nitro | O=CN(Cc1cccs1)C[N+](=O)[O-] | O=CN([CH][N+](=O)[O-])Cc1cccs1 + [H] | 93.6 |
| hydroxymethyl | O=CN(CCO)Cc1cccs1 | O=CN([CH]CO)Cc1cccs1 + [H] | 94.6 |